Electron affinities of radicals, calculated (isolated molecules, 298.15 K, from a machine-learned potential, ±2 kJ/mol)

radical: anion; electron affinity (kJ/mol)
CC(=O)c1cc(C=O)cc(C[NH])c1: CC(=O)c1cc(C=O)cc(C[NH-])c1; 150.3
[CH2]C(=O)c1cc(C(C)C)cc(C(C)(C)C)c1: [CH2-]C(=O)c1cc(C(C)C)cc(C(C)(C)C)c1; 199.3
[CH2]C(=O)c1cc(F)cc(C2CC2)c1: [CH2-]C(=O)c1cc(F)cc(C2CC2)c1; 214.4
[CH2]C(=O)c1cc(O)cc(-c2ccccc2)c1: [CH2-]C(=O)c1cc(O)cc(-c2ccccc2)c1; 214.9
CC(=O)c1cc([NH])cc(C(N)=O)c1: CC(=O)c1cc([NH-])cc(C(N)=O)c1; 216.2
[CH2]C(=O)c1cc(N)cc(C(N)=O)c1: [CH2-]C(=O)c1cc(N)cc(C(N)=O)c1; 221.2
[CH2]C(=O)c1cc(C=O)cc(CN)c1: [CH2-]C(=O)c1cc(C=O)cc(CN)c1; 232.2
[CH2]C(=O)c1cc(CO)cc(C(N)=O)c1: [CH2-]C(=O)c1cc(CO)cc(C(N)=O)c1; 235.6
[CH2]C(=O)c1cc(F)cc(Br)c1: [CH2-]C(=O)c1cc(F)cc(Br)c1; 237.4
[CH2]C(=O)c1cc(O)cc(S(C)(=O)=O)c1: [CH2-]C(=O)c1cc(O)cc(S(C)(=O)=O)c1; 247.2
CC(=O)c1cc(C[O])cc(C(N)=O)c1: CC(=O)c1cc(C[O-])cc(C(N)=O)c1; 256.0
[CH2]S(=O)(=O)c1cc(O)cc(C(C)=O)c1: [CH2-]S(=O)(=O)c1cc(O)cc(C(C)=O)c1; 256.5
CC(=O)c1cc([O])cc(-c2ccccc2)c1: CC(=O)c1cc([O-])cc(-c2ccccc2)c1; 264.5
CC(=O)c1cc([O])cc(S(C)(=O)=O)c1: CC(=O)c1cc([O-])cc(S(C)(=O)=O)c1; 312.4
CC(=O)c1cc(N)cc(C([NH])=O)c1: CC(=O)c1cc(N)cc(C([NH-])=O)c1; 314.0
CC(=O)c1cc(CO)cc(C([NH])=O)c1: CC(=O)c1cc(CO)cc(C([NH-])=O)c1; 330.3